**Calculated conformers (gas phase, atoms numbered as in the SMILES, hydrogens last, ±0.4 kJ/mol)**

NC(=O)c1cnc(C2CC2)nc1

| conformer | shape | ΔE (kJ/mol) |
| --- | --- | --- |
| 1 | H13-N1-C2-O3 -9°; N1-C2-C4-C5 16°; N6-C7-C8-C9 -146° | 0.00 |
| 2 | H13-N1-C2-O3 8°; N1-C2-C4-C5 165°; N6-C7-C8-C9 -57° | 22.57 |

NC(=O)c1ncc(C2CC2)cn1

| conformer | shape | ΔE (kJ/mol) |
| --- | --- | --- |
| 1 | H13-N1-C2-O3 179°; N1-C2-C4-N5 -179°; C6-C7-C8-C9 -35° | 0.00 |
| 2 | H13-N1-C2-O3 -180°; N1-C2-C4-N5 -1°; C6-C7-C8-C9 -55° | 3.81 |

NC(=O)c1ncc(CO)cn1

| conformer | shape | ΔE (kJ/mol) |
| --- | --- | --- |
| 1 | H12-N1-C2-O3 0°; N1-C2-C4-N5 -180°; C6-C7-C8-O9 -134°; C7-C8-O9-H17 63° | 0.00 |
| 2 | H12-N1-C2-O3 2°; N1-C2-C4-N5 -179°; C6-C7-C8-O9 -165°; C7-C8-O9-H17 -178° | 0.96 |

NCc1cnc(CN)nc1

| conformer | shape | ΔE (kJ/mol) |
| --- | --- | --- |
| 1 | H11-N1-C2-C3 -66°; N1-C2-C3-C4 129°; N5-C6-C7-N8 -149°; C6-C7-N8-H18 66° | 0.00 |
| 2 | H11-N1-C2-C3 175°; N1-C2-C3-C4 -48°; N5-C6-C7-N8 -149°; C6-C7-N8-H18 -49° | 0.02 |
| 3 | H11-N1-C2-C3 -58°; N1-C2-C3-C4 -88°; N5-C6-C7-N8 -149°; C6-C7-N8-H18 -49° | 1.62 |
| 4 | H11-N1-C2-C3 177°; N1-C2-C3-C4 128°; N5-C6-C7-N8 -30°; C6-C7-N8-H18 46° | 2.71 |
| 5 | H11-N1-C2-C3 -57°; N1-C2-C3-C4 -85°; N5-C6-C7-N8 33°; C6-C7-N8-H18 -167° | 3.92 |

NCc1cnc(Cc2ccccc2)nc1

| conformer | shape | ΔE (kJ/mol) |
| --- | --- | --- |
| 1 | H16-N1-C2-C3 -66°; N1-C2-C3-C4 -49°; N5-C6-C7-C8 86°; C6-C7-C8-C9 96° | 0.00 |
| 2 | H16-N1-C2-C3 -68°; N1-C2-C3-C4 -46°; N5-C6-C7-C8 90°; C6-C7-C8-C9 91° | 0.05 |
| 3 | H16-N1-C2-C3 -176°; N1-C2-C3-C4 -128°; N5-C6-C7-C8 -89°; C6-C7-C8-C9 -87° | 0.09 |
| 4 | H16-N1-C2-C3 -175°; N1-C2-C3-C4 45°; N5-C6-C7-C8 -87°; C6-C7-C8-C9 -83° | 0.11 |
| 5 | H16-N1-C2-C3 -59°; N1-C2-C3-C4 -90°; N5-C6-C7-C8 89°; C6-C7-C8-C9 -86° | 1.18 |

NCc1ncc(C(=O)O)cn1

| conformer | shape | ΔE (kJ/mol) |
| --- | --- | --- |
| 1 | H12-N1-C2-C3 66°; N1-C2-C3-N4 -149°; C5-C6-C7-O8 -180°; C6-C7-O9-H17 180° | 0.00 |
| 2 | H12-N1-C2-C3 -48°; N1-C2-C3-N4 31°; C5-C6-C7-O8 0°; C6-C7-O9-H17 180° | 2.45 |
| 3 | H12-N1-C2-C3 -65°; N1-C2-C3-N4 -43°; C5-C6-C7-O8 14°; C6-C7-O9-H17 6° | 28.71 |